Interaction energies (computed, isolated molecules, molecules kept rigid in the shapes that they have in contact, zero with the same shapes far apart, machine-learned potential, ±0.1 kcal/mol)

**CS/C=C/CBr and CCO (ethanol), S···H**

distance (Å),interaction energy (kcal/mol)
2.09,-2.4
2.29,-5.0
2.49,-5.5
2.69,-5.2
2.89,-4.6
3.19,-3.5
3.49,-2.6
3.99,-1.5
4.49,-1.0
5.49,-0.4
6.49,-0.2
8.49,-0.1

**[Cl-] (chloride) and CO (methanol), Cl···H**

distance (Å),interaction energy (kcal/mol)
1.70,-10.3
1.90,-15.9
2.10,-17.1
2.30,-16.4
2.50,-15.0
2.80,-12.6
3.10,-10.3
3.60,-7.5
4.10,-5.7
5.10,-3.5
6.10,-2.3
8.10,-1.3

**Cc1ccno1 and CN(C)C (trimethylamine), C···N**

distance (Å),interaction energy (kcal/mol)
3.04,-2.1
3.24,-4.3
3.44,-4.8
3.64,-4.5
3.84,-3.9
4.14,-3.0
4.44,-2.2
4.94,-1.3
5.44,-0.8
6.44,-0.3
7.44,-0.1
9.44,0.0

**F[C@@H](Cl)Br and NC=O (formamide), Cl···H**

distance (Å),interaction energy (kcal/mol)
2.26,-3.3
2.46,-6.2
2.66,-6.9
2.86,-6.5
3.06,-5.7
3.36,-4.5
3.66,-3.4
4.16,-2.1
4.66,-1.4
5.66,-0.6
6.66,-0.4
8.66,-0.1

**C#CCCCF and CC(N)=O (acetamide), C···C**

distance (Å),interaction energy (kcal/mol)
3.00,-3.2
3.20,-5.6
3.40,-6.2
3.60,-5.9
3.80,-5.2
4.10,-4.0
4.40,-3.0
4.90,-1.9
5.40,-1.1
6.40,-0.5
7.40,-0.2
9.40,-0.1

**OCCSCBr and COC=O (methyl formate), Br···H**

distance (Å),interaction energy (kcal/mol)
2.48,-4.0
2.68,-7.3
2.88,-8.1
3.08,-7.6
3.28,-6.7
3.58,-5.0
3.88,-3.7
4.38,-2.1
4.88,-1.3
5.88,-0.5
6.88,-0.3
8.88,-0.1